## Effects of one substituent (computed, isolated molecules, 298.15 K, machine-learned potential, ±0.6 kcal/mol)

### Bond dissociation enthalpy

substituent: molecule; product; bond dissociation enthalpy (kcal/mol)
acetamido: CC(=O)Nc1ncccc1OC(C)=O; CC(=O)Nc1ncc[c]c1OC(C)=O + [H]; 113.4
dimethylphosphoryl: CC(=O)Oc1cccnc1P(C)(C)=O; CC(=O)Oc1[c]ccnc1P(C)(C)=O + [H]; 114.1
dimethoxyphosphoryloxy: COP(=O)(OC)Oc1ncccc1OC(C)=O; COP(=O)(OC)Oc1ncc[c]c1OC(C)=O + [H]; 114.4
nitrosooxy: CC(=O)Oc1cccnc1ON=O; CC(=O)Oc1[c]ccnc1ON=O + [H]; 114.5
formyl: CC(=O)Oc1cccnc1C=O; CC(=O)Oc1[c]ccnc1C=O + [H]; 114.6
hydroperoxy: CC(=O)Oc1cccnc1OO; CC(=O)Oc1[c]ccnc1OO + [H]; 115.0
carboxy: CC(=O)Oc1cccnc1C(=O)O; CC(=O)Oc1[c]ccnc1C(=O)O + [H]; 115.0
nitro: CC(=O)Oc1cccnc1[N+](=O)[O-]; CC(=O)Oc1[c]ccnc1[N+](=O)[O-] + [H]; 115.1

### Imine formation with methylamine with CN

substituent: molecule; product; reaction enthalpy (kcal/mol)
methoxy: C#CCC(C=O)OC; C#CCC(C=NC)OC + O; -6.9
fluoromethyl: C#CCC(C=O)CF; C#CCC(C=NC)CF + O; -6.2
amino: C#CCC(N)C=O; C#CCC(N)C=NC + O; -5.3
4-methoxyphenyl: C#CCC(C=O)c1ccc(OC)cc1; C#CCC(C=NC)c1ccc(OC)cc1 + O; -5.3
H: C#CCCC=O; C#CCCC=NC + O; -5.2
4-fluorophenyl: C#CCC(C=O)c1ccc(F)cc1; C#CCC(C=NC)c1ccc(F)cc1 + O; -4.8
methoxymethyl: C#CCC(C=O)COC; C#CCC(C=NC)COC + O; -4.8